# Conformers (calculated, isolated molecules, atoms numbered as in the SMILES, hydrogens last, from a machine-learned potential, ±0.1 kcal/mol)

## N#Cc1ccc([C@@H]2N[C@@H]2CCO)cc1

| conformer | shape | relative energy (kcal/mol) |
| --- | --- | --- |
| 1 | C5-C6-C7-N8 4°; N8-C9-C10-C11 58°; C9-C10-C11-O12 -71°; C10-C11-O12-H24 45°; hydrogen bond O12-H···N8 2.03 Å | 0.00 |
| 2 | C5-C6-C7-N8 174°; N8-C9-C10-C11 75°; C9-C10-C11-O12 61°; C10-C11-O12-H24 -179° | 1.04 |
| 3 | C5-C6-C7-N8 -2°; N8-C9-C10-C11 -157°; C9-C10-C11-O12 -61°; C10-C11-O12-H24 -180° | 1.20 |
| 4 | C5-C6-C7-N8 152°; N8-C9-C10-C11 -14°; C9-C10-C11-O12 62°; C10-C11-O12-H24 -61°; hydrogen bond O12-H···N8 2.06 Å | 1.35 |
| 5 | C5-C6-C7-N8 174°; N8-C9-C10-C11 78°; C9-C10-C11-O12 61°; C10-C11-O12-H24 72° | 1.53 |

## N#Cc1ccc([C@@H]2N[C@H]2CCO)cc1

| conformer | shape | relative energy (kcal/mol) |
| --- | --- | --- |
| 1 | C5-C6-C7-N8 6°; N8-C9-C10-C11 158°; C9-C10-C11-O12 -65°; C10-C11-O12-H24 180° | 0.00 |
| 2 | C5-C6-C7-N8 121°; N8-C9-C10-C11 31°; C9-C10-C11-O12 -68°; C10-C11-O12-H24 55°; hydrogen bond O12-H···N8 2.01 Å | 0.42 |
| 3 | C5-C6-C7-N8 123°; N8-C9-C10-C11 -63°; C9-C10-C11-O12 71°; C10-C11-O12-H24 -39°; hydrogen bond O12-H···N8 2.05 Å | 0.95 |
| 4 | C5-C6-C7-N8 111°; N8-C9-C10-C11 -77°; C9-C10-C11-O12 -63°; C10-C11-O12-H24 176° | 1.90 |
| 5 | C5-C6-C7-N8 -71°; N8-C9-C10-C11 150°; C9-C10-C11-O12 57°; C10-C11-O12-H24 175° | 2.01 |

## N#Cc1ccc([C@@H]2N[C@@H]2N)cc1

| conformer | shape | relative energy (kcal/mol) |
| --- | --- | --- |
| 1 | C5-C6-C7-N8 174°; N8-C9-N10-H18 76° | 0.00 |
| 2 | C5-C6-C7-N8 -154°; N8-C9-N10-H18 -143° | 2.58 |
| 3 | C5-C6-C7-N8 144°; N8-C9-N10-H18 77° | 3.33 |

## N#Cc1ccc([C@@H]2N[C@@H]2O)cc1

| conformer | shape | relative energy (kcal/mol) |
| --- | --- | --- |
| 1 | C5-C6-C7-N8 177°; N8-C9-O10-H18 -35° | 0.00 |
| 2 | C5-C6-C7-N8 -45°; N8-C9-O10-H18 89° | 4.00 |
| 3 | C5-C6-C7-N8 150°; N8-C9-O10-H18 -76° | 4.19 |

## N#Cc1ccc([C@@H]2N[C@H]2O)cc1

| conformer | shape | relative energy (kcal/mol) |
| --- | --- | --- |
| 1 | C5-C6-C7-N8 -170°; N8-C9-O10-H18 -90° | 0.00 |
| 2 | C5-C6-C7-N8 123°; N8-C9-O10-H18 6° | 1.79 |
| 3 | C5-C6-C7-N8 123°; N8-C9-O10-H18 154° | 4.42 |

## N#Cc1ccc([C@@H]2N[C@@H]2c2ccccc2)cc1

| conformer | shape | relative energy (kcal/mol) |
| --- | --- | --- |
| 1 | C5-C6-C7-N8 171°; N8-C9-C10-C11 -171° | 0.00 |
| 2 | C5-C6-C7-N8 22°; N8-C9-C10-C11 41° | 2.82 |
| 3 | C5-C6-C7-N8 162°; N8-C9-C10-C11 -167° | 3.63 |